Reaction enthalpies from bond strengths (calculated, gas phase, 298.15 K, bond dissociation enthalpies in kJ/mol, ±3 kJ/mol)

C#Cc1cccc(C(=O)NCNC(C)=O)c1 + chloromethane (CCl) -> CC(=O)NCNC(C)=O + C#Cc1cccc(Cl)c1: ΔH -0.7 kJ/mol
  broken: C-C in C#Cc1cccc(C(=O)NCNC(C)=O)c1 428.1, C-Cl in chloromethane (CCl) 349.7
  formed: C-C in CC(=O)NCNC(C)=O 374.2, C-Cl in C#Cc1cccc(Cl)c1 404.3